Proton affinities, computed (gas phase, 298.15 K, ±0.4 kcal/mol)

**N#CCCCCO**

ion formed: atom | proton affinity (kcal/mol)
N#CCCCC[OH2+]: O | 197.7
[NH+]#CCCCCO: N | 197.4

**Sc1cccc(CCC2CC2)c1**

[SH2+]c1cccc(CCC2CC2)c1: S | 192.3

**CC(O)C(O)[SiH3]**

CC([OH2+])C(O)[SiH3]: O | 197.3
CC(O)C([OH2+])[SiH3]: O | 196.7

**FCC1COO1**

FCC1C[OH+]O1: O | 179.3
FCC1CO[OH+]1: O | 178.1

**C=CCCC(Br)OC**

C=CCCC(Br)[OH+]C: O | 190.9

**CN(C=O)CO**

CN(C=[OH+])CO: O | 208.9

**CN(CCO)C(=O)CC#N**

CN(CCO)C(=[OH+])CC#N: O | 212.7
CN(CCO)C(=O)CC#[NH+]: N | 198.2

**COC(=O)c1cc2ccc(C(=O)O)cc2o1**

COC(=[OH+])c1cc2ccc(C(=O)O)cc2o1: O | 203.1
COC(=O)c1cc2ccc(C(O)=[OH+])cc2o1: O | 199.2
C[OH+]C(=O)c1cc2ccc(C(=O)O)cc2o1: O | 181.8